A relaxed molecule, computed positions (Å). Atoms in no particular order

atom x y z
C1 -0.49 0.69 1.42
C2 -1.03 -0.48 -0.56
H3 1.35 2.06 -2.80
H4 -1.76 -0.82 -1.29
Si5 0.94 0.70 -2.39
H6 -2.07 -0.83 1.35
H7 -0.27 2.55 0.31
H8 -1.14 1.44 -1.47
H9 -0.80 1.32 2.26
H10 1.32 0.09 2.45
H11 1.78 -0.59 0.21
C12 1.04 -1.19 0.74
C13 0.11 1.53 0.28
C14 -0.05 -1.62 -0.25
H15 2.15 -0.03 -1.96
H16 -0.62 -2.45 0.17
H17 1.20 1.59 0.37
H18 0.37 0.00 -3.57
H19 -0.02 -1.04 2.61
H20 -2.48 0.70 0.54
H21 0.41 -1.99 -1.17
C22 -1.67 -0.01 0.75
C23 -0.34 0.82 -1.03
H24 1.58 -2.07 1.11
C25 0.49 -0.38 1.91

Bonds of each atom but hydrogen, with their lengths:
C1: H9 1.09, C13 1.54, C22 1.53, C25 1.53
C2: H4 1.09, C14 1.53, C22 1.53, C23 1.54
Si5: H3 1.48, H15 1.48, H18 1.49, C23 1.87
C12: H11 1.09, C14 1.53, H24 1.10, C25 1.53
C13: C1 1.54, H7 1.09, H17 1.10, C23 1.56
C14: C2 1.53, C12 1.53, H16 1.09, H21 1.09
C22: C1 1.53, C2 1.53, H6 1.09, H20 1.10
C23: C2 1.54, Si5 1.87, H8 1.10, C13 1.56
C25: C1 1.53, H10 1.10, C12 1.53, H19 1.09

SMILES: [SiH3][C@@H]1C[C@@H]2CCC[C@H]1C2

Atoms in the order of the SMILES: Si5, C23, C13, C1, C25, C12, C14, C2, C22